Calculated electron affinities of radicals (gas phase, 298.15 K, from a machine-learned potential, ±2 kJ/mol)

radical: anion | electron affinity (kJ/mol)
- [CH2]S(=O)(=O)c1ccoc1: [CH2-]S(=O)(=O)c1ccoc1 | 229.8